## Calculated bond dissociation enthalpies (isolated molecules, 298.15 K, some bonds left out, ±0.5 kcal/mol)

### C=CCC(=C=O)CCl

bond,radicals formed,bond dissociation enthalpy (kcal/mol)
C-H,[CH]=CCC(=C=O)CCl + [H] (hydrogen atom),111.7
C-H,C=[C]CC(=C=O)CCl + [H] (hydrogen atom),108.8
C-C,[CH]=C (vinyl radical) + [CH2]C(=C=O)CCl,91.3
C-H,C=CCC(=C=O)[CH]Cl + [H] (hydrogen atom),91.0
C-C,C=CC[C]=C=O + [CH2]Cl,89.4
C-H,C=C[CH]C(=C=O)CCl + [H] (hydrogen atom),80.7
C-C,[CH2]C=C (allyl radical) + O=C=[C]CCl,77.9
C-Cl,[CH2]C(=C=O)CC=C + [Cl] (chlorine atom),73.9

### FN1CCN(Br)CC1

bond,radicals formed,bond dissociation enthalpy (kcal/mol)
C-H,FN1[CH]CN(Br)CC1 + [H] (hydrogen atom),97.3
F-N,[F] (fluorine atom) + BrN1CC[N]CC1,71.1
Br-N,FN1CC[N]CC1 + [Br] (bromine atom),47.4